Reaction thermochemistry, computed (isolated molecules, 298.15 K, ±0.03 eV)

reaction: reaction enthalpy (eV) | Gibbs energy of reaction (eV)
NNC(=S)NC(F)Cl + Cl = NNC(=S)NCF + ClCl: 1.276 | 1.253
CSC(C#N)CO + Cl = CSC(C#N)CCl + O: -0.121 | -0.159
CSC(CCl)C(N)=O = CSC(C#N)CCl + O: 0.914 | 0.425
C#CC1COC(N)C1Cl + Cl = C#CC1COC(N)C1 + ClCl: 1.243 | 1.207
C#CC1(Cl)COC(N)C1 + Cl = C#CC1COC(N)C1 + ClCl: 1.213 | 1.184
CC + CCCCCO = CCCCCCO + C: -0.121 | -0.092
CCCC(Cl)CCO + Cl = CCCCCCO + ClCl: 1.393 | 1.357
N#CCC(CC1CC1)=NO + O = N#CCC(=O)CC1CC1 + NO: 0.508 | 0.435
N#CC(Cl)C(=O)CC1CC1 + Cl = N#CCC(=O)CC1CC1 + ClCl: 0.911 | 0.892
Cc1cnn(C)n1 + O=CO = Cn1ncc(C(=O)O)n1 + C: -0.276 | -0.162
CNC(=O)c1cnn(C)n1 + O = Cn1ncc(C(=O)O)n1 + CN: 0.440 | 0.423
CC(=O)N(C)CC(C)=NO + O = CC(=O)CN(C)C(C)=O + NO: 0.471 | 0.424
CC(=O)N(C)CC(C)O = CC(=O)CN(C)C(C)=O + [H][H]: 0.673 | 0.264
CN(CCl)CC(C)(C)F + Cl = CN(C)CC(C)(C)F + ClCl: 1.500 | 1.483
CN(C)C(Cl)C(C)(C)F + Cl = CN(C)CC(C)(C)F + ClCl: 1.437 | 1.403
CC(CO)CCO + CO = OCCC(CO)CO + C: -0.228 | -0.133
OCC(CO)CC(O)Cl + Cl = OCCC(CO)CO + ClCl: 1.562 | 1.500
O=[N+]([O-])c1cc(F)[nH]c1Br + O = Fc1ccc(Br)[nH]1 + O[N+](=O)[O-]: 1.155 | 1.091
Fc1cc(Cl)c(Br)[nH]1 + Cl = Fc1ccc(Br)[nH]1 + ClCl: 1.129 | 1.114
CC(CBr)CC(=O)C1CC1 = C=C(C)CC(=O)C1CC1 + Br: 0.691 | 0.209
C=C(C)C(Cl)C(=O)C1CC1 + Cl = C=C(C)CC(=O)C1CC1 + ClCl: 1.190 | 1.158
CC(N)CCO + CF = NC(CF)CCO + C: -0.258 | -0.206
CCCO + NCCF = NC(CF)CCO + C: -0.360 | -0.232